# Conformers of F[C@H]1CC[C@](Cl)(Br)c2nc(Cl)[nH]c21, calculated (gas phase, atoms numbered as in the SMILES, hydrogens last, from a machine-learned potential, ±0.1 kcal/mol)

conformer	shape	energy above the lowest (kcal/mol)
1	differs in other angles	0.00
2	differs in other angles	0.92